Bond strengths of N#Cc1nnc(S)c(CN)c1F, calculated (gas phase, 298.15 K, machine-learned potential, ±0.5 kcal/mol):

{"bond": "C-C", "radicals_formed": "[C]#N + NCc1c(F)[c]nnc1S", "bond_dissociation_enthalpy_kcal_per_mol": 125.1}
{"bond": "C-F", "radicals_formed": "N#Cc1[c]c(CN)c(S)nn1 + [F]", "bond_dissociation_enthalpy_kcal_per_mol": 123.1}
{"bond": "N-H", "radicals_formed": "N#Cc1nnc(S)c(C[NH])c1F + [H]", "bond_dissociation_enthalpy_kcal_per_mol": 101.6}
{"bond": "C-C", "radicals_formed": "N#Cc1nnc(S)[c]c1F + [CH2]N", "bond_dissociation_enthalpy_kcal_per_mol": 99.3}
{"bond": "C-S", "radicals_formed": "N#Cc1nn[c]c(CN)c1F + [SH]", "bond_dissociation_enthalpy_kcal_per_mol": 87.9}
{"bond": "S-H", "radicals_formed": "N#Cc1nnc([S])c(CN)c1F + [H]", "bond_dissociation_enthalpy_kcal_per_mol": 86.1}
{"bond": "C-H", "radicals_formed": "N#Cc1nnc(S)c([CH]N)c1F + [H]", "bond_dissociation_enthalpy_kcal_per_mol": 76.0}
{"bond": "C-N", "radicals_formed": "[CH2]c1c(S)nnc(C#N)c1F + [NH2]", "bond_dissociation_enthalpy_kcal_per_mol": 73.4}